Calculated conformers (isolated molecules, atoms numbered as in the SMILES, hydrogens last, machine-learned potential, ±0.1 kcal/mol):

CC(C)(NC(=O)[C@@H]1c2ncoc2OC[C@@H]1[Si](C)(C)C)[C@H]1CCCS1:

conformer: shape, energy above the lowest (kcal/mol)
- 1: C1-C2-N4-C5 58°; C2-N4-C5-O6 -5°; N4-C5-C7-C8 -42°; C14-C15-Si16-C17 -160°; C1-C2-C20-C21 57°; hydrogen bond N4-H···N9 2.22 Å, 0.00
- 2: C1-C2-N4-C5 -176°; C2-N4-C5-O6 -13°; N4-C5-C7-C8 -50°; C14-C15-Si16-C17 88°; C1-C2-C20-C21 -56°; hydrogen bond N4-H···N9 2.20 Å, 0.41
- 3: C1-C2-N4-C5 -68°; C2-N4-C5-O6 -4°; N4-C5-C7-C8 14°; C14-C15-Si16-C17 66°; C1-C2-C20-C21 176°, 0.74
- 4: C1-C2-N4-C5 -62°; C2-N4-C5-O6 -3°; N4-C5-C7-C8 -13°; C14-C15-Si16-C17 27°; C1-C2-C20-C21 177°; hydrogen bond N4-H···N9 2.02 Å, 1.47
- 5: C1-C2-N4-C5 -23°; C2-N4-C5-O6 8°; N4-C5-C7-C8 30°; C14-C15-Si16-C17 -56°; C1-C2-C20-C21 60°, 1.81

CC(C)(NC(=O)[C@@H]1c2ncoc2OC[C@H]1[Si](C)(C)C)[C@@H]1CCCS1:

- 1: C1-C2-N4-C5 66°; C2-N4-C5-O6 5°; N4-C5-C7-C8 -46°; C14-C15-Si16-C17 -162°; C1-C2-C20-C21 -177°, 0.00
- 2: C1-C2-N4-C5 31°; C2-N4-C5-O6 -6°; N4-C5-C7-C8 -46°; C14-C15-Si16-C17 77°; C1-C2-C20-C21 -61°; hydrogen bond N4-H···N9 2.23 Å, 1.16
- 3: C1-C2-N4-C5 63°; C2-N4-C5-O6 -10°; N4-C5-C7-C8 -55°; C14-C15-Si16-C17 78°; C1-C2-C20-C21 -174°; hydrogen bond N4-H···N9 2.28 Å, 1.32
- 4: C1-C2-N4-C5 -61°; C2-N4-C5-O6 3°; N4-C5-C7-C8 -46°; C14-C15-Si16-C17 -160°; C1-C2-C20-C21 -66°; hydrogen bond N4-H···N9 2.27 Å, 1.43
- 5: C1-C2-N4-C5 -162°; C2-N4-C5-O6 -5°; N4-C5-C7-C8 -46°; C14-C15-Si16-C17 76°; C1-C2-C20-C21 179°; hydrogen bond N4-H···N9 2.24 Å, 2.81

CC(C)(NC(=O)[C@@H]1c2ncoc2OC[C@H]1[Si](C)(C)C)[C@H]1CCCS1:

- 1: C1-C2-N4-C5 59°; C2-N4-C5-O6 -6°; N4-C5-C7-C8 -38°; C14-C15-Si16-C17 78°; C1-C2-C20-C21 57°; hydrogen bond N4-H···N9 2.24 Å, 0.00
- 2: C1-C2-N4-C5 50°; C2-N4-C5-O6 -4°; N4-C5-C7-C8 24°; C14-C15-Si16-C17 -147°; C1-C2-C20-C21 56°, 1.72
- 3: C1-C2-N4-C5 49°; C2-N4-C5-O6 -4°; N4-C5-C7-C8 28°; C14-C15-Si16-C17 -30°; C1-C2-C20-C21 56°, 1.73
- 4: C1-C2-N4-C5 62°; C2-N4-C5-O6 -6°; N4-C5-C7-C8 -38°; C14-C15-Si16-C17 113°; C1-C2-C20-C21 65°; hydrogen bond N4-H···N9 2.01 Å, 1.99
- 5: C1-C2-N4-C5 63°; C2-N4-C5-O6 -6°; N4-C5-C7-C8 -31°; C14-C15-Si16-C17 -8°; C1-C2-C20-C21 70°; hydrogen bond N4-H···N9 1.99 Å, 2.41

CC(C)(NC(=O)c1ccccc1)[C@@H]1CCNO1:

- 1: C1-C2-N4-C5 -58°; C2-N4-C5-O6 6°; N4-C5-C7-C8 169°; C1-C2-C13-C14 -60°, 0.00
- 2: C1-C2-N4-C5 157°; C2-N4-C5-O6 -12°; N4-C5-C7-C8 151°; C1-C2-C13-C14 175°, 1.20
- 3: C1-C2-N4-C5 62°; C2-N4-C5-O6 -12°; N4-C5-C7-C8 155°; C1-C2-C13-C14 -71°, 1.48
- 4: C1-C2-N4-C5 -59°; C2-N4-C5-O6 7°; N4-C5-C7-C8 -21°; C1-C2-C13-C14 -66°, 1.84
- 5: C1-C2-N4-C5 66°; C2-N4-C5-O6 13°; N4-C5-C7-C8 29°; C1-C2-C13-C14 -179°, 2.56

CC(C)(NCCO)C1OCCCO1:

- 1: C1-C2-N4-C5 54°; C2-N4-C5-C6 169°; N4-C5-C6-O7 -57°; C5-C6-O7-H25 40°; C1-C2-C8-O9 -59°; C2 on C8 equatorial; hydrogen bond O7-H···N4 2.22 Å, 0.00
- 2: C1-C2-N4-C5 58°; C2-N4-C5-C6 -103°; N4-C5-C6-O7 -50°; C5-C6-O7-H25 41°; C1-C2-C8-O9 177°; C2 on C8 equatorial; hydrogen bond O7-H···N4 2.17 Å, 0.93
- 3: C1-C2-N4-C5 52°; C2-N4-C5-C6 164°; N4-C5-C6-O7 -56°; C5-C6-O7-H25 40°; C1-C2-C8-O9 64°; C2 on C8 equatorial; hydrogen bond O7-H···N4 2.19 Å, 1.77
- 4: C1-C2-N4-C5 54°; C2-N4-C5-C6 174°; N4-C5-C6-O7 178°; C5-C6-O7-H25 -62°; C1-C2-C8-O9 -59°; C2 on C8 equatorial, 3.35
- 5: C1-C2-N4-C5 54°; C2-N4-C5-C6 173°; N4-C5-C6-O7 176°; C5-C6-O7-H25 177°; C1-C2-C8-O9 -59°; C2 on C8 equatorial, 3.43

CC(C)(NO)[C@@]12CCCC[C@@H]1c1nncnc1CS2:

- 1: C1-C2-N4-O5 141°; C2-N4-O5-H27 84°; C1-C2-C6-C7 -79°; C2 on C6 equatorial; S19 on C6 axial; C12 on C11 equatorial, 0.00
- 2: C1-C2-N4-O5 54°; C2-N4-O5-H27 123°; C1-C2-C6-C7 171°; C2 on C6 equatorial; S19 on C6 axial; C12 on C11 equatorial, 0.66
- 3: C1-C2-N4-O5 -54°; C2-N4-O5-H27 118°; C1-C2-C6-C7 -78°; C2 on C6 equatorial; S19 on C6 axial; C12 on C11 equatorial, 1.85
- 4: C1-C2-N4-O5 -29°; C2-N4-O5-H27 -120°; C1-C2-C6-C7 -45°, 2.94
- 5: C1-C2-N4-O5 52°; C2-N4-O5-H27 124°; C1-C2-C6-C7 -175°, 4.64